Reaction energies, calculated (isolated molecules, 298.15 K, ±3 kJ/mol)

reaction	type	ΔH (kJ/mol)	Gibbs energy of reaction (kJ/mol)
C#CCCC(Cl)CC=C = C#CCC=CCC=C + Cl	reverse of the addition of hydrogen chloride to the C=C bond	70.5	23.1
C#CCCC(O)CC=C = C#CCC=CCC=C + O	reverse of the addition of water to the C=C bond	52.6	3.9
C#CCC=CCCC = C#CCC=CCC=C + [H][H]	reverse of the hydrogenation of the C=C bond	127.3	91.2
C#CCC=CC(Cl)C=C + Cl = C#CCC=CCC=C + ClCl	reverse of the chlorination of a saturated carbon	124.1	121.1
C#CCC(Br)C(Br)CCC = C#CCC=CCCC + BrBr	reverse of the addition of bromine to the C=C bond	123.5	72.0
C#CCCC(O)CCC = C#CCC=CCCC + O	reverse of the addition of water to the C=C bond	46.5	-1.9
C#CCC=CC(Cl)CC + Cl = C#CCC=CCCC + ClCl	reverse of the chlorination of a saturated carbon	130.3	126.7
C#CCCC(Br)CCC = C#CCC=CCCC + Br	reverse of the addition of hydrogen bromide to the C=C bond	79.1	31.9
C#CCCC(O)CCN = C#CCC=CCCN + O	reverse of the addition of water to the C=C bond	58.3	8.0
C#CCC(Cl)CCCN = C#CCC=CCCN + Cl	reverse of the addition of hydrogen chloride to the C=C bond	63.5	18.8
C#CCC=C + CCCN = C#CCC=CCCN + C	reverse of the exchange of groups with methane	-23.7	-15.2
C#CCCCCCN = C#CCC=CCCN + [H][H]	reverse of the hydrogenation of the C=C bond	116.2	81.6
C#CC + CC=CO[N+](=O)[O-] = C#CCC=CO[N+](=O)[O-] + C	reverse of the exchange of groups with methane	-2.6	3.4
C#CCCC(Br)O[N+](=O)[O-] = C#CCC=CO[N+](=O)[O-] + Br	reverse of the addition of hydrogen bromide to the C=C bond	77.2	30.1
C#CCC(O)CO[N+](=O)[O-] = C#CCC=CO[N+](=O)[O-] + O	reverse of the addition of water to the C=C bond	54.4	6.2
C#CCCCO[N+](=O)[O-] = C#CCC=CO[N+](=O)[O-] + [H][H]	reverse of the hydrogenation of the C=C bond	132.7	94.6
C#CCC(Cl)CS(C)(=O)=O = C#CCC=CS(C)(=O)=O + Cl	reverse of the addition of hydrogen chloride to the C=C bond	65.9	19.6
C#CCC(Br)CS(C)(=O)=O = C#CCC=CS(C)(=O)=O + Br	reverse of the addition of hydrogen bromide to the C=C bond	72.2	25.7
C#CCC1CC=CCC1S(C)(=O)=O = C#CCC=CS(C)(=O)=O + C=CC=C	reverse of the Diels-Alder reaction with 1,3-butadiene	172.1	107.4
C#CC(Cl)C=CS(C)(=O)=O + Cl = C#CCC=CS(C)(=O)=O + ClCl	reverse of the chlorination of a saturated carbon	101.0	98.8
C#CCC=CS(C)=O + O = C#CCC=CSC + OO	reverse of the oxidation of the sulfur atom with hydrogen peroxide	216.9	208.8
C#C + CCC=CSC = C#CCC=CSC + C	reverse of the exchange of groups with methane	-26.2	-25.7
C=CCC=CSC = C#CCC=CSC + [H][H]	reverse of the hydrogenation of the C#C bond to C=C	170.0	132.8
ClC(CC1CC1)CC1CC1 = C(=CC1CC1)CC1CC1 + Cl	reverse of the addition of hydrogen chloride to the C=C bond	69.1	22.9
C=CC1CC1 + CCC1CC1 = C(=CC1CC1)CC1CC1 + C	reverse of the exchange of groups with methane	-20.7	-13.0
ClC1(CC=CC2CC2)CC1 + Cl = C(=CC1CC1)CC1CC1 + ClCl	reverse of the chlorination of a saturated carbon	124.6	121.5
C1=CCC(C2CC2)C(CC2CC2)C1 = C(=CC1CC1)CC1CC1 + C=CC=C	reverse of the Diels-Alder reaction with 1,3-butadiene	161.8	96.7
BrC(CC1CC1)CC1CO1 = C(=CC1CO1)CC1CC1 + Br	reverse of the addition of hydrogen bromide to the C=C bond	73.8	28.1
BrC(CC1CC1)C(Br)C1CO1 = C(=CC1CO1)CC1CC1 + BrBr	reverse of the addition of bromine to the C=C bond	115.5	64.7
OCC(O)C=CCC1CC1 = C(=CC1CO1)CC1CC1 + O	reverse of the opening of the epoxide with water	90.2	46.5
C=CCC1CC1 + CC1CO1 = C(=CC1CO1)CC1CC1 + C	reverse of the exchange of groups with methane	-21.6	-13.0
C=C(C)C=CCO + Cl = C=C(C)C=CCCl + O	reverse of the exchange of chlorine for hydroxyl	-25.0	-27.1
CC1(C=CCCl)CC=CCC1 = C=C(C)C=CCCl + C=CC=C	reverse of the Diels-Alder reaction with 1,3-butadiene	146.3	82.6
C=C(C)C + C=CCCl = C=C(C)C=CCCl + C	reverse of the exchange of groups with methane	-35.0	-27.6
CC(C=CCCl)CBr = C=C(C)C=CCCl + Br	reverse of the addition of hydrogen bromide to the C=C bond	46.6	3.0
C=C(C)C=CC(Cl)N(C)C + Cl = C=C(C)C=CCN(C)C + ClCl	reverse of the chlorination of a saturated carbon	144.4	141.3
CN(C)CC=CC(C)(Br)CBr = C=C(C)C=CCN(C)C + BrBr	reverse of the addition of bromine to the C=C bond	107.4	57.7
CC(C=CCN(C)C)CCl = C=C(C)C=CCN(C)C + Cl	reverse of the addition of hydrogen chloride to the C=C bond	38.1	-5.1
CC(C=CCN(C)C)CO = C=C(C)C=CCN(C)C + O	reverse of the addition of water to the C=C bond	12.7	-34.4
C=C(C=CCS)CCl + Cl = C=C(C)C=CCS + ClCl	reverse of the chlorination of a saturated carbon	110.7	108.3
C=C(C)C1CC=CCC1CS = C=C(C)C=CCS + C=CC=C	reverse of the Diels-Alder reaction with 1,3-butadiene	147.7	83.2
CC(C)C=CCS = C=C(C)C=CCS + [H][H]	reverse of the hydrogenation of the C=C bond	102.9	67.7
CC(C)(O)C=CCS = C=C(C)C=CCS + O	reverse of the addition of water to the C=C bond	35.1	-12.2
C=C(C)CC1CC=CCC1C(F)F = C=C(C)CC=CC(F)F + C=CC=C	reverse of the Diels-Alder reaction with 1,3-butadiene	163.6	97.4
CC1(CC=CC(F)F)CC=CCC1 = C=C(C)CC=CC(F)F + C=CC=C	reverse of the Diels-Alder reaction with 1,3-butadiene	162.0	95.9
CC(C)(O)CC=CC(F)F = C=C(C)CC=CC(F)F + O	reverse of the addition of water to the C=C bond	55.2	6.5
C=CCC(=C)C + CC(F)F = C=C(C)CC=CC(F)F + C	reverse of the exchange of groups with methane	-9.3	-0.7